Bonds broken and formed, calculated (gas phase, 298.15 K, bond dissociation enthalpies in kcal/mol, ±0.7 kcal/mol):

FC(F)(F)Oc1ccc(C(F)(F)F)c(CNc2ncns2)c1 + [H][H] -> Nc1ncns1 + Cc1cc(OC(F)(F)F)ccc1C(F)(F)F: ΔH -14.0 kcal/mol
  broken: N-C in FC(F)(F)Oc1ccc(C(F)(F)F)c(CNc2ncns2)c1 66.3, H-H in [H][H] 104.1
  formed: N-H in Nc1ncns1 93.8, C-H in Cc1cc(OC(F)(F)F)ccc1C(F)(F)F 90.6